Calculated molecules in contact (gas phase, best geometry found, against the relaxed molecules far apart, machine-learned potential, ±0.1 kcal/mol):

| pair | binding energy (kcal/mol) |
| --- | --- |
| C[C@@H](O)CC#N with O=c1cc[nH]c(=O)[nH]1 | 14.7 |